Bond strengths, computed (gas phase, 298.15 K, ±0.02 eV)

NC(O)c1ccccc1

bond: radicals formed, bond dissociation enthalpy (eV)
- C-N: [NH2] + O[CH]c1ccccc1, 3.320
- C-O: N[CH]c1ccccc1 + [OH], 3.544
- C-H: N[C](O)c1ccccc1 + [H], 3.557
- C-C: N[CH]O + [c]1ccccc1, 4.281
- N-H: [NH]C(O)c1ccccc1 + [H], 4.418
- O-H: NC([O])c1ccccc1 + [H], 4.604
- C-H: NC(O)c1c[c]ccc1 + [H], 4.878
- C-H: NC(O)c1[c]cccc1 + [H], 4.886
- C-H: NC(O)c1cc[c]cc1 + [H], 4.914

O=CCc1ccccc1

- C-C: [CH]=O + [CH2]c1ccccc1, 3.077
- C-H: O=C[CH]c1ccccc1 + [H], 3.580
- C-H: O=[C]Cc1ccccc1 + [H], 3.879
- C-C: [CH2]C=O + [c]1ccccc1, 4.134
- C-H: O=CCc1[c]cccc1 + [H], 4.886
- C-H: O=CCc1c[c]ccc1 + [H], 4.889
- C-H: O=CCc1cc[c]cc1 + [H], 4.901

OC(S)c1ccccc1

- C-S: O[CH]c1ccccc1 + [SH], 2.621
- C-O: [OH] + S[CH]c1ccccc1, 3.473
- C-H: O[C](S)c1ccccc1 + [H], 3.557
- S-H: OC([S])c1ccccc1 + [H], 3.803
- C-C: O[CH]S + [c]1ccccc1, 4.169
- O-H: [O]C(S)c1ccccc1 + [H], 4.476
- C-H: OC(S)c1c[c]ccc1 + [H], 4.891
- C-H: OC(S)c1[c]cccc1 + [H], 4.891
- C-H: OC(S)c1cc[c]cc1 + [H], 4.897

Brc1ccccc1

- C-Br: [Br] + [c]1ccccc1, 3.558
- C-H: Brc1c[c]ccc1 + [H], 4.891
- C-H: Brc1cc[c]cc1 + [H], 4.915
- C-H: Brc1[c]cccc1 + [H], 4.944

CC(=O)c1ccccc1

- C-C: [CH3] + O=[C]c1ccccc1, 3.680
- C-H: [CH2]C(=O)c1ccccc1 + [H], 4.193
- C-C: C[C]=O + [c]1ccccc1, 4.236
- C-H: CC(=O)c1[c]cccc1 + [H], 4.848
- C-H: CC(=O)c1c[c]ccc1 + [H], 4.888
- C-H: CC(=O)c1cc[c]cc1 + [H], 4.892

CN(C)c1ccccc1

- C-N: [CH3] + C[N]c1ccccc1, 3.018
- C-H: [CH2]N(C)c1ccccc1 + [H], 3.904
- C-N: C[N]C + [c]1ccccc1, 4.083
- C-H: CN(C)c1[c]cccc1 + [H], 4.819
- C-H: CN(C)c1c[c]ccc1 + [H], 4.861
- C-H: CN(C)c1cc[c]cc1 + [H], 4.931

COCc1ccccc1

- C-O: C[O] + [CH2]c1ccccc1, 3.157
- C-H: CO[CH]c1ccccc1 + [H], 3.614
- C-O: [CH3] + [O]Cc1ccccc1, 3.629
- C-H: [CH2]OCc1ccccc1 + [H], 4.186
- C-C: [CH2]OC + [c]1ccccc1, 4.286
- C-H: COCc1c[c]ccc1 + [H], 4.879
- C-H: COCc1[c]cccc1 + [H], 4.884
- C-H: COCc1cc[c]cc1 + [H], 4.893

CP(C)c1ccccc1

- C-P: [CH3] + C[P]c1ccccc1, 3.037
- C-P: C[P]C + [c]1ccccc1, 3.682
- C-H: [CH2]P(C)c1ccccc1 + [H], 4.206
- C-H: CP(C)c1[c]cccc1 + [H], 4.827
- C-H: CP(C)c1c[c]ccc1 + [H], 4.863
- C-H: CP(C)c1cc[c]cc1 + [H], 4.885